Conformers, calculated (gas phase, atoms numbered as in the SMILES, hydrogens last, from a machine-learned potential, ±0.4 kJ/mol):

C#C[C@H](N)[C@@H](OC)C(=O)N[C@@H]1C[C@H](NN)O[C@H](N)[C@H]1C(C)C

conformer: shape | energy above the lowest (kJ/mol)
- 1: C2-C3-N4-H25 172°; C2-C3-C5-O6 -66°; C3-C5-O6-C7 -84°; C3-C5-C8-O9 62°; C5-C8-N10-C11 171°; N10 on C11 equatorial; N14 on C13 equatorial; N18 on C17 equatorial; C20 on C19 equatorial; hydrogen bond N4-H···O9 2.23 Å | 0.00
- 2: C2-C3-N4-H25 -66°; C2-C3-C5-O6 -70°; C3-C5-O6-C7 -83°; C3-C5-C8-O9 55°; C5-C8-N10-C11 170°; N10 on C11 equatorial; N14 on C13 equatorial; N18 on C17 equatorial; C20 on C19 equatorial; hydrogen bond N4-H···O9 2.16 Å | 14.75
- 3: C2-C3-N4-H25 -46°; C2-C3-C5-O6 -166°; C3-C5-O6-C7 -106°; C3-C5-C8-O9 84°; C5-C8-N10-C11 -179°; N10 on C11 equatorial; N14 on C13 equatorial; N18 on C17 equatorial; C20 on C19 equatorial | 23.98
- 4: C2-C3-N4-H25 -25°; C2-C3-C5-O6 -63°; C3-C5-O6-C7 -83°; C3-C5-C8-O9 -121°; C5-C8-N10-C11 164°; N10 on C11 equatorial; N14 on C13 equatorial; N18 on C17 equatorial; C20 on C19 equatorial; hydrogen bond N10-H···N4 2.24 Å | 32.91

CC[C@H]1CCC[C@H](C(C)(C)C)O1

- 1: C1-C2-C3-C4 -179°; C6-C7-C8-C9 58°; C2 on C3 axial; C8 on C7 equatorial | 0.00
- 2: C1-C2-C3-C4 67°; C6-C7-C8-C9 177°; C2 on C3 axial; C8 on C7 equatorial | 3.81
- 3: C1-C2-C3-C4 172°; C6-C7-C8-C9 -68° | 11.22
- 4: C1-C2-C3-C4 60°; C6-C7-C8-C9 -68° | 13.25
- 5: C1-C2-C3-C4 180°; C6-C7-C8-C9 62° | 15.14

CS[C@]1(Cl)C[C@H](CN)CO[C@H]1O

- 1: C1-S2-C3-Cl4 -54°; C5-C6-C7-N8 174°; C6-C7-N8-H21 63°; O10-C11-O12-H26 61°; S2 on C3 equatorial; Cl4 on C3 axial; C7 on C6 equatorial; O12 on C11 equatorial | 0.00
- 2: C1-S2-C3-Cl4 -53°; C5-C6-C7-N8 63°; C6-C7-N8-H21 170°; O10-C11-O12-H26 61°; S2 on C3 equatorial; Cl4 on C3 axial; C7 on C6 equatorial; O12 on C11 equatorial | 0.58
- 3: C1-S2-C3-Cl4 71°; C5-C6-C7-N8 61°; C6-C7-N8-H21 -176°; O10-C11-O12-H26 69°; S2 on C3 equatorial; Cl4 on C3 axial; C7 on C6 equatorial; O12 on C11 equatorial | 1.31
- 4: C1-S2-C3-Cl4 71°; C5-C6-C7-N8 176°; C6-C7-N8-H21 -167°; O10-C11-O12-H26 69°; S2 on C3 equatorial; Cl4 on C3 axial; C7 on C6 equatorial; O12 on C11 equatorial | 5.21
- 5: C1-S2-C3-Cl4 -53°; C5-C6-C7-N8 -59°; C6-C7-N8-H21 81°; O10-C11-O12-H26 -35°; S2 on C3 equatorial; Cl4 on C3 axial; C7 on C6 equatorial; O12 on C11 equatorial | 6.41

C1C[C@H]2C[C@H]3CCSC[C@H]3S[C@@H]2C1

- 1: C2 on C3 equatorial; C6 on C5 equatorial; C9 on C10 axial; C13 on C12 equatorial; C4 on C5 axial; S11 on C10 equatorial | 0.00
- 2: differs in other angles | 19.72